Computed geometry (gas phase, Å, at the energy minimum):

CO[C@@](O)(COC(C)=O)C(=O)O, C6H10O6

Rotational constants (GHz): 1.561, 0.691, 0.644

22
CO[C@@](O)(COC(C)=O)C(=O)O
H 2.6148 -0.7037 -1.2955
H 0.3197 1.0885 1.5105
H -0.1464 2.1403 -2.2330
C 2.0050 0.1920 -1.3393
O 0.5782 1.9816 1.1883
H 2.4855 0.9841 -0.7608
H 1.8920 0.5090 -2.3743
O -1.4093 -1.0652 0.2245
H -1.8372 0.9129 0.6260
O -0.2371 -0.4204 2.0278
O 0.5107 3.1345 -0.7037
H -1.6698 -3.1667 1.7059
C -0.6654 -2.7525 1.6610
H -2.2660 0.2832 -0.9813
H -0.1327 -3.2585 0.8583
C -1.5096 0.2911 -0.2060
O -0.5006 1.2421 -2.1408
C -0.7314 -1.2938 1.3464
H -0.1510 -2.8985 2.6032
C 0.3175 2.1100 -0.0961
O 0.7458 -0.1633 -0.7801
C -0.2127 0.8534 -0.8409

O[C@H](CC1CC1)[C@@H](O)F, C6H11FO2

Rotational constants (GHz): 3.618, 0.784, 0.750

20
O[C@H](CC1CC1)[C@@H](O)F
F -0.3279 1.9721 -2.2025
O 1.7900 0.6372 -0.8860
C -1.0345 -2.4065 0.8383
C 0.0261 2.2425 -0.8770
H -0.7716 -3.4527 0.8355
H -2.0680 -2.1972 0.6032
O 0.9714 3.2298 -0.8481
C -0.0096 -1.4128 0.3808
H -0.5946 -0.4390 -1.4476
H 0.9531 -1.8116 0.0933
C -0.3540 -1.5101 1.8396
C 0.5397 0.9436 -0.2778
H -1.4223 0.1361 -0.0137
H 1.8205 2.8006 -1.0138
H 0.3665 -1.9535 2.5090
H 1.6083 0.3844 -1.7966
H -0.8718 2.6099 -0.3848
H -0.9384 -0.7079 2.2676
C -0.4514 -0.1993 -0.3910
H 0.7684 1.1344 0.7716

CP(C)[C@@H](C(=O)Nc1ccccc1)N(CB(O)O)c1ccoc1, C15H20BN2O4P

Rotational constants (GHz): 0.293, 0.172, 0.146

43
CP(C)[C@@H](C(=O)Nc1ccccc1)N(CB(O)O)c1ccoc1
H 0.3352 4.1649 0.0879
H 0.2854 0.7767 2.2901
H -1.8650 1.2033 -2.1858
C -2.0448 0.5194 -0.0339
H 3.4372 3.2644 -0.4805
P 1.6292 2.1472 0.6370
O -3.9812 -0.5409 -0.4094
O -1.8822 0.7052 4.2215
H -2.4576 1.2312 4.7811
H 1.5980 -5.3845 0.5200
C 0.2081 1.3327 -0.2718
C 1.2275 -3.3157 0.1346
H 0.5441 -0.9662 0.5948
O -2.3352 2.4253 2.6734
H 2.0523 3.1142 -1.5875
H -3.2003 -0.6315 1.5114
H -4.2211 -0.1286 -2.4164
H 3.0880 1.7173 -1.2587
C 0.8204 3.7594 0.9772
C 0.7228 0.1404 -1.0797
C -3.5819 0.0277 -1.5675
H -2.1589 2.6382 1.7501
C -2.4106 0.6903 -1.4142
H -0.8473 -0.5408 2.0162
H 0.9357 -3.1008 1.1553
C 1.2231 -2.2903 -0.8141
H 2.2633 -5.8814 -1.8198
H 0.0846 3.6527 1.7730
C 1.9674 -3.8573 -2.4753
C 2.6383 2.6063 -0.8215
N 0.8258 -1.0162 -0.3695
C -3.0269 -0.2476 0.5239
N -0.9277 1.0648 0.6090
H 2.2534 -4.0626 -3.4972
H 1.5935 -1.7700 -2.8604
C -0.7347 0.5531 1.9670
C 1.6005 -4.6016 -0.2248
H -0.1197 2.0493 -1.0279
C 1.9734 -4.8804 -1.5361
O 1.0264 0.2696 -2.2528
B -1.7152 1.2609 2.9937
H 1.5799 4.4629 1.3181
C 1.5970 -2.5609 -2.1304

NC(=S)CB(O)O, C2H6BNO2S

Rotational constants (GHz): 3.608, 1.413, 1.086

13
NC(=S)CB(O)O
B 1.0567 0.9021 0.2284
S -2.0134 -0.0049 1.2908
H -0.9568 -1.6344 -1.6764
H 0.9144 -1.1195 -0.6626
H -2.5472 -1.2872 -1.0726
C 0.4574 -0.5729 0.1630
H 0.7710 -1.0589 1.0904
H 2.5715 1.9924 -0.2620
O 0.4605 1.9212 0.8828
N -1.5488 -1.2340 -0.9719
O 2.2558 1.0945 -0.3879
C -1.0362 -0.6382 0.1090
H -0.3850 1.6396 1.2689

O=C(O)C/C=C/[C@@H](O)CF, C6H9FO3

Rotational constants (GHz): 4.044, 0.414, 0.406

19
O=C(O)C/C=C/[C@@H](O)CF
C 1.5509 -1.0442 0.2023
H 0.9923 -1.8666 0.6610
H -1.8406 1.8224 0.6726
H 2.9356 -2.0776 -0.6637
O 2.2330 -1.4908 -0.9563
H -1.0762 -0.6868 0.7998
C 2.5463 -0.5146 1.2122
C -0.6607 0.1013 0.1833
C 0.6100 0.0403 -0.2076
H -1.1359 1.8793 -0.9278
H 3.0909 0.3377 0.8072
H 1.0303 0.8056 -0.8520
O -3.5928 1.6839 -1.3434
H 2.0561 -0.2452 2.1459
C -2.8964 0.6991 -0.7404
F 3.4753 -1.5154 1.4848
C -1.5870 1.2095 -0.1975
O -3.3089 -0.4250 -0.6423
H -4.4222 1.2872 -1.6380

O=C(O)C/C=C\[C@@H](O)CF, C6H9FO3

Rotational constants (GHz): 2.436, 0.702, 0.627

19
O=C(O)C/C=C\[C@@H](O)CF
H 0.2035 -2.8831 -1.7503
O 1.0862 -1.7899 0.3760
C -1.1352 0.7036 0.7273
H 2.5014 3.0840 0.6807
C 0.0152 -1.2447 -0.3766
C 1.0898 1.8725 0.5409
H -0.2568 1.5910 -1.0293
H -0.7987 2.7504 0.1563
H -0.9856 -3.1484 -0.4515
H -1.6076 -1.2919 1.1045
F -1.5765 -1.9629 -1.9706
H 1.4942 -1.0427 0.8296
C -0.9955 -0.6075 0.5281
C -0.3325 1.7747 0.0449
H 0.3888 -0.5172 -1.1040
O 1.5804 3.1137 0.3907
C -0.5644 -2.4151 -1.1385
H -1.8598 1.0441 1.4552
O 1.7530 0.9695 0.9868